# Tautomeric equilibria (computed, gas phase, 298.15 K, machine-learned potential, ±0.4 kcal/mol)

tautomer A: tautomer B; ΔH (A to B) (kcal/mol); ΔG (A to B) (kcal/mol); B at equilibrium (%)
CC(=O)OCOCC#N: C=C(O)OCOCC#N; 25.7; 25.6; <1